# Conformers (calculated, isolated molecules, atoms numbered as in the SMILES, hydrogens last, from a machine-learned potential, ±0.4 kJ/mol)

## CCO[C@H]1CC[C@@H](C(C)=O)C1

conformer,shape,relative energy (kJ/mol)
1,C1-C2-O3-C4 -179°; C2-O3-C4-C5 77°; C6-C7-C8-C9 163°,0.00
2,C1-C2-O3-C4 180°; C2-O3-C4-C5 80°; C6-C7-C8-C9 53°,1.61
3,C1-C2-O3-C4 176°; C2-O3-C4-C5 70°; C6-C7-C8-C9 -172°,2.88
4,C1-C2-O3-C4 176°; C2-O3-C4-C5 71°; C6-C7-C8-C9 -170°,2.88
5,C1-C2-O3-C4 -176°; C2-O3-C4-C5 173°; C6-C7-C8-C9 -170°,4.07

## CCO[C@H]1CC[C@H]([C@@H](C)[C@H]2CCC[C@H](C(=O)O)C2)SC1

conformer,shape,relative energy (kJ/mol)
1,C1-C2-O3-C4 -172°; C2-O3-C4-C5 164°; C6-C7-C8-C9 -61°; C7-C8-C10-C11 49°; C13-C14-C15-O16 8°; O3 on C4 equatorial; C8 on C7 equatorial; C8 on C10 equatorial; C15 on C14 axial,0.00
2,C1-C2-O3-C4 -180°; C2-O3-C4-C5 83°; C6-C7-C8-C9 59°; C7-C8-C10-C11 168°; C13-C14-C15-O16 -1°; O3 on C4 equatorial; C8 on C7 equatorial; C8 on C10 equatorial; C15 on C14 axial,0.81
3,C1-C2-O3-C4 114°; C2-O3-C4-C5 168°; C6-C7-C8-C9 -36°; C7-C8-C10-C11 -56°; C13-C14-C15-O16 8°; O3 on C4 equatorial; C8 on C7 equatorial; C8 on C10 equatorial; C15 on C14 axial,11.63
4,C1-C2-O3-C4 178°; C2-O3-C4-C5 -64°; C6-C7-C8-C9 -178°; C7-C8-C10-C11 167°; C13-C14-C15-O16 -132°; O3 on C4 equatorial; C8 on C7 equatorial; C8 on C10 equatorial; C15 on C14 axial,13.02
5,C1-C2-O3-C4 -72°; C2-O3-C4-C5 -35°; C6-C7-C8-C9 -177°; C7-C8-C10-C11 167°; C13-C14-C15-O16 -131°; O3 on C4 equatorial; C8 on C7 equatorial; C8 on C10 equatorial; C15 on C14 axial,21.72

## CCO[C@@H]1CC[C@@H]([C@H](C[Si](C)(C)C)c2ncccn2)CC1

conformer,shape,relative energy (kJ/mol)
1,C1-C2-O3-C4 174°; C2-O3-C4-C5 -165°; C6-C7-C8-C9 -60°; C7-C8-C9-Si10 179°; C8-C9-Si10-C11 -47°; O3 on C4 equatorial; C8 on C7 equatorial,0.00
2,C1-C2-O3-C4 -176°; C2-O3-C4-C5 -75°; C6-C7-C8-C9 -63°; C7-C8-C9-Si10 178°; C8-C9-Si10-C11 -47°; O3 on C4 equatorial; C8 on C7 equatorial,0.17
3,C1-C2-O3-C4 -72°; C2-O3-C4-C5 -125°; C6-C7-C8-C9 52°; C7-C8-C9-Si10 167°; C8-C9-Si10-C11 -53°; O3 on C4 equatorial; C8 on C7 equatorial,12.74
4,C1-C2-O3-C4 -175°; C2-O3-C4-C5 69°; C6-C7-C8-C9 -177°; C7-C8-C9-Si10 168°; C8-C9-Si10-C11 -49°; O3 on C4 equatorial; C8 on C7 equatorial,13.14
5,C1-C2-O3-C4 -84°; C2-O3-C4-C5 -85°; C6-C7-C8-C9 -178°; C7-C8-C9-Si10 60°; C8-C9-Si10-C11 -82°; O3 on C4 equatorial; C8 on C7 equatorial,13.28

## CCO[C@H]1CC[C@H](C(F)(F)F)[C@@H]1F

conformer,shape,relative energy (kJ/mol)
1,C1-C2-O3-C4 -179°; C2-O3-C4-C5 82°; C6-C7-C8-F9 -175°,0.00
2,C1-C2-O3-C4 -180°; C2-O3-C4-C5 162°; C6-C7-C8-F9 -55°,0.67
3,C1-C2-O3-C4 -83°; C2-O3-C4-C5 160°; C6-C7-C8-F9 -54°,4.76
4,C1-C2-O3-C4 -70°; C2-O3-C4-C5 108°; C6-C7-C8-F9 -54°,6.68
5,C1-C2-O3-C4 -175°; C2-O3-C4-C5 173°; C6-C7-C8-F9 173°,8.59